**Calculated reaction enthalpies from bond strengths (isolated molecules, 298.15 K, bond dissociation enthalpies in kJ/mol, machine-learned potential, ±2 kJ/mol)**

NCC=C[N+](=O)[O-] + OO (hydrogen peroxide) → NO (hydroxylamine) + O=[N+]([O-])C=CCO; broken N-C in NCC=C[N+](=O)[O-] 294.5, O-O in OO (hydrogen peroxide) 209.5; formed N-O in NO (hydroxylamine) 265.9, C-O in O=[N+]([O-])C=CCO 326.6; ΔH 504.0 - 592.5 = -88.5 kJ/mol